**Computed effects of one substituent (isolated molecules, 298.15 K, ±0.5 kcal/mol)**

**Bond dissociation enthalpy**

substituent	molecule	product	bond dissociation enthalpy (kcal/mol)
benzyl	C#CCCCCCCc1ccccc1	C#CCCC[CH]CCc1ccccc1 + [H]	97.9
acetamido	C#CCCCCCNC(C)=O	C#CCCC[CH]CNC(C)=O + [H]	98.1
hydroxy	C#CCCCCCO	C#CCCC[CH]CO + [H]	98.2
methyl	C#CCCCCCC	C#CCCC[CH]CC + [H]	99.0
acetoxy	C#CCCCCCOC(C)=O	C#CCCC[CH]COC(C)=O + [H]	99.5
trifluoromethyl	C#CCCCCCC(F)(F)F	C#CCCC[CH]CC(F)(F)F + [H]	99.9
ethynyl	C#CCCCCCC#C	C#CC[CH]CCCC#C + [H]	100.1
cyano	C#CCCCCCC#N	C#CCCC[CH]CC#N + [H]	100.4

substituent	molecule	product	bond dissociation enthalpy (kcal/mol)
acetyl	CC(=O)C(=O)COC(F)(F)F	CC(=O)C(=O)[CH]OC(F)(F)F + [H]	87.9
cyano	N#CC(=O)COC(F)(F)F	N#CC(=O)[CH]OC(F)(F)F + [H]	88.1
H	O=CCOC(F)(F)F	O=C[CH]OC(F)(F)F + [H]	88.9
2-furyl	O=C(COC(F)(F)F)c1ccco1	O=C([CH]OC(F)(F)F)c1ccco1 + [H]	89.7
phenyl	O=C(COC(F)(F)F)c1ccccc1	O=C([CH]OC(F)(F)F)c1ccccc1 + [H]	90.5
bromo	O=C(Br)COC(F)(F)F	O=C(Br)[CH]OC(F)(F)F + [H]	91.3
acetoxy	CC(=O)OC(=O)COC(F)(F)F	CC(=O)OC(=O)[CH]OC(F)(F)F + [H]	93.1
dimethylamino	CN(C)C(=O)COC(F)(F)F	CN(C)C(=O)[CH]OC(F)(F)F + [H]	94.7

**Proton affinity**

substituent	molecule	product	proton affinity (kcal/mol)
cyano	N#Cc1ccc2nc(Cl)[nH]c2c1	N#Cc1ccc2[nH+]c(Cl)[nH]c2c1	212.5
carboxy	O=C(O)c1ccc2nc(Cl)[nH]c2c1	O=C(O)c1ccc2[nH+]c(Cl)[nH]c2c1	218.1
acetyl	CC(=O)c1ccc2nc(Cl)[nH]c2c1	CC(=O)c1ccc2[nH+]c(Cl)[nH]c2c1	218.9
ethynyl	C#Cc1ccc2nc(Cl)[nH]c2c1	C#Cc1ccc2[nH+]c(Cl)[nH]c2c1	220.3
mercapto	Sc1ccc2nc(Cl)[nH]c2c1	Sc1ccc2[nH+]c(Cl)[nH]c2c1	221.4
ethyl	CCc1ccc2nc(Cl)[nH]c2c1	CCc1ccc2[nH+]c(Cl)[nH]c2c1	224.5
acetamido	CC(=O)Nc1ccc2nc(Cl)[nH]c2c1	CC(=O)Nc1ccc2[nH+]c(Cl)[nH]c2c1	224.9
cyclopropyl	Clc1nc2ccc(C3CC3)cc2[nH]1	Clc1[nH]c2cc(C3CC3)ccc2[nH+]1	225.3